Bond lengths and angles, computed (gas phase, atoms numbered as in the SMILES, hydrogens last)

**CC(=O)N[C@H]1CCN(C=O)C(=O)C1**

bond	length (Å)
C1-C2	1.508
C2=O3	1.218
C2-N4	1.362
N4-C5	1.448
C5-C6	1.519
C6-C7	1.512
C7-N8	1.468
N8-C9	1.392
C9=O10	1.207
N8-C11	1.393
C11=O12	1.211
C11-C13	1.515
C13-C5	1.517

angle	value (degrees)
C1-C2-O3	122.4
C1-C2-N4	115.9
O3-C2-N4	121.6
C2-N4-C5	120.9
N4-C5-C6	113.0
N4-C5-C13	109.5
C6-C5-C13	109.0
C5-C6-C7	109.2
C6-C7-N8	111.8
C7-N8-C9	116.8
C7-N8-C11	124.4
C9-N8-C11	118.6
N8-C9-O10	122.3
N8-C11-O12	122.0

**CC(=O)N[C@H]1CCN(CN)C(=O)C1**

bond	length (Å)
C1-C2	1.508
C2=O3	1.219
C2-N4	1.359
N4-C5	1.449
C5-C6	1.519
C6-C7	1.515
C7-N8	1.459
N8-C9	1.466
C9-N10	1.441
N8-C11	1.360
C11=O12	1.223
C11-C13	1.517
C13-C5	1.517

angle	value (degrees)
C1-C2-O3	122.3
C1-C2-N4	116.0
O3-C2-N4	121.8
C2-N4-C5	121.3
N4-C5-C6	112.7
N4-C5-C13	109.8
C6-C5-C13	108.9
C5-C6-C7	109.1
C6-C7-N8	112.2
C7-N8-C9	117.3
C7-N8-C11	124.1
C9-N8-C11	116.2
N8-C9-N10	116.2
N8-C11-O12	121.7